## Conformers of CC(=O)C#CCN, computed (gas phase, atoms numbered as in the SMILES, hydrogens last, machine-learned potential, ±0.1 kcal/mol)

{"conformer": "1", "shape": "C5-C6-N7-H13 -58°", "energy_above_the_lowest_kcal_per_mol": 0.00}
{"conformer": "2", "shape": "C5-C6-N7-H13 -58°", "energy_above_the_lowest_kcal_per_mol": 0.46}
{"conformer": "3", "shape": "C5-C6-N7-H13 61°", "energy_above_the_lowest_kcal_per_mol": 1.42}